Reaction enthalpies from bond strengths, computed (gas phase, 298.15 K, bond dissociation enthalpies in kJ/mol, from a machine-learned potential, ±2 kJ/mol)

CC1CCCNC1C(C)(C)C + Cl -> CCl + CC(C)(C)C1CCCCN1; broken C-C in CC1CCCNC1C(C)(C)C 358, Cl-H in Cl 431; formed C-Cl in CCl 350, C-H in CC(C)(C)C1CCCCN1 417; ΔH 789 - 767 = 22 kJ/mol

COc1cnc(C)[nH]1 + S -> Cc1ncc(S)[nH]1 + CO; broken C-O in COc1cnc(C)[nH]1 445, S-H in S 380; formed C-S in Cc1ncc(S)[nH]1 400, O-H in CO 438; ΔH 825 - 838 = -13 kJ/mol